Calculated enthalpies of isomers of C11H16N2O (isolated molecules, 298.15 K, from a machine-learned potential, ±0.6 kcal/mol):

isomer: enthalpy above the lowest of these (kcal/mol)
O=C(NC1CCCCC1)c1cc[nH]c1: 0.0
CN(C)c1cccc(C=O)c1N(C)C: 45.2